# Bond lengths and angles of C=C[C@H](COC)OC(=O)CC(F)F, calculated (gas phase, atoms numbered as in the SMILES, hydrogens last)

bond: length (Å)
C1=C2: 1.330
C2-C3: 1.494
C3-C4: 1.526
C4-O5: 1.404
O5-C6: 1.415
C3-O7: 1.435
O7-C8: 1.340
C8=O9: 1.203
C8-C10: 1.505
C10-C11: 1.504
C11-F12: 1.358
C11-F13: 1.360

angle: value (degrees)
C1-C2-C3: 125.3
C2-C3-C4: 110.8
C2-C3-O7: 109.6
C4-C3-O7: 107.4
C3-C4-O5: 113.1
C4-O5-C6: 113.2
C3-O7-C8: 116.7
O7-C8-O9: 125.3
O7-C8-C10: 110.5
O9-C8-C10: 124.3
C8-C10-C11: 111.4
C10-C11-F12: 109.7
C10-C11-F13: 109.2
F12-C11-F13: 107.0